# Calculated isomers (isolated molecules, 298.15 K)

## C5H4F2N2O (±1.9 kJ/mol)

isomer            ΔH relative to the lowest isomer listed (kJ/mol)
ONc1ccc(F)nc1F    176.3
Oc1cc(C(F)F)cnn1  109.6
Oc1cc(C(F)F)ncn1  0.0

## C18H31N2PSi (±1.3 kJ/mol)

isomer                                                                   ΔH relative to the lowest isomer listed (kJ/mol)
C#C[C@@]1([P@@](C)[C@@H](C)C#N)C[C@@H]2CCN(C)C[C@@H]2[C@@H]1[Si](C)(C)C  32.1
C#C[C@@]1([P@@](C)[C@@H](C)C#N)C[C@H]2CCN(C)C[C@H]2[C@@H]1[Si](C)(C)C    13.6
C#C[C@@]1([P@@](C)[C@@H](C)C#N)C[C@@H]2CCN(C)C[C@@H]2[C@H]1[Si](C)(C)C   1.8
C#C[C@@]1([P@@](C)[C@@H](C)C#N)C[C@H]2CCN(C)C[C@H]2[C@H]1[Si](C)(C)C     0.0

## C6H12N2O3S (±0.9 kJ/mol)

isomer                    ΔH relative to the lowest isomer listed (kJ/mol)
CC(=O)NC/N=C\CS(C)(=O)=O  10.7
CC(=O)NC/N=C/CS(C)(=O)=O  0.0

## C14H19NO (±1.1 kJ/mol)

isomer                               ΔH relative to the lowest isomer listed (kJ/mol)
NC(=O)[C@@H]1CCC[C@@H](Cc2ccccc2)C1  1.0
NC(=O)[C@@H]1CCC[C@H](Cc2ccccc2)C1   0.0